**Bond lengths and angles (calculated, isolated molecules, atoms numbered as in the SMILES, hydrogens last)**

CCO[C@@H]1C[C@]1(F)/C(=C\c1nnsn1)C(F)(F)OCC(=O)OC:

| bond | length (Å) |
| --- | --- |
| C1-C2 | 1.508 |
| C2-O3 | 1.422 |
| O3-C4 | 1.385 |
| C4-C5 | 1.513 |
| C5-C6 | 1.498 |
| C6-F7 | 1.372 |
| C6-C8 | 1.485 |
| C8=C9 | 1.336 |
| C9-C10 | 1.458 |
| C10:N11 | 1.375 |
| N11:N12 | 1.291 |
| N12:S13 | 1.658 |
| S13:N14 | 1.611 |
| C8-C15 | 1.506 |
| C15-F16 | 1.360 |
| C15-F17 | 1.357 |
| C15-O18 | 1.359 |
| O18-C19 | 1.421 |
| C19-C20 | 1.515 |
| C20=O21 | 1.204 |
| C20-O22 | 1.330 |
| O22-C23 | 1.435 |
| C6-C4 | 1.486 |
| N14:C10 | 1.321 |

| angle | value (degrees) |
| --- | --- |
| C1-C2-O3 | 107.8 |
| C2-O3-C4 | 112.3 |
| O3-C4-C5 | 119.0 |
| O3-C4-C6 | 117.5 |
| C5-C4-C6 | 59.9 |
| C4-C5-C6 | 59.1 |
| C5-C6-F7 | 114.9 |
| C5-C6-C8 | 121.9 |
| C5-C6-C4 | 60.9 |
| F7-C6-C8 | 112.6 |
| F7-C6-C4 | 115.0 |
| C8-C6-C4 | 122.3 |
| C6-C8-C9 | 124.8 |
| C6-C8-C15 | 116.6 |

CCO[C@@H]1C[C@@]1(NC(=O)[C@@H]1CN1)B(O)O:

| bond | length (Å) |
| --- | --- |
| C1-C2 | 1.508 |
| C2-O3 | 1.421 |
| O3-C4 | 1.390 |
| C4-C5 | 1.491 |
| C5-C6 | 1.540 |
| C6-N7 | 1.440 |
| N7-C8 | 1.336 |
| C8=O9 | 1.233 |
| C8-C10 | 1.497 |
| C10-C11 | 1.483 |
| C11-N12 | 1.466 |
| C6-B13 | 1.575 |
| B13-O14 | 1.370 |
| B13-O15 | 1.345 |
| C6-C4 | 1.506 |
| N12-C10 | 1.465 |

| angle | value (degrees) |
| --- | --- |
| C1-C2-O3 | 107.8 |
| C2-O3-C4 | 112.6 |
| O3-C4-C5 | 118.3 |
| O3-C4-C6 | 114.7 |
| C5-C4-C6 | 61.8 |
| C4-C5-C6 | 59.6 |
| C5-C6-N7 | 115.3 |
| C5-C6-B13 | 115.6 |
| C5-C6-C4 | 58.6 |
| N7-C6-B13 | 121.9 |
| N7-C6-C4 | 112.0 |
| B13-C6-C4 | 117.3 |
| C6-N7-C8 | 127.0 |
| N7-C8-O9 | 126.1 |

CCO[C@@H]1C[C@@]1(NC(=O)[C@H]1CN1)B(O)O:

| bond | length (Å) |
| --- | --- |
| C1-C2 | 1.507 |
| C2-O3 | 1.427 |
| O3-C4 | 1.392 |
| C4-C5 | 1.476 |
| C5-C6 | 1.538 |
| C6-N7 | 1.442 |
| N7-C8 | 1.340 |
| C8=O9 | 1.233 |
| C8-C10 | 1.493 |
| C10-C11 | 1.486 |
| C11-N12 | 1.460 |
| C6-B13 | 1.572 |
| B13-O14 | 1.370 |
| B13-O15 | 1.346 |
| C6-C4 | 1.526 |
| N12-C10 | 1.463 |

| angle | value (degrees) |
| --- | --- |
| C1-C2-O3 | 108.1 |
| C2-O3-C4 | 111.2 |
| O3-C4-C5 | 116.9 |
| O3-C4-C6 | 117.0 |
| C5-C4-C6 | 61.6 |
| C4-C5-C6 | 60.8 |
| C5-C6-N7 | 113.9 |
| C5-C6-B13 | 116.9 |
| C5-C6-C4 | 57.6 |
| N7-C6-B13 | 122.9 |
| N7-C6-C4 | 110.9 |
| B13-C6-C4 | 117.3 |
| C6-N7-C8 | 127.8 |
| N7-C8-O9 | 125.0 |

CCO[C@@H]1C[C@]1(NC(=O)[C@@H]1CN1)B(O)O:

| bond | length (Å) |
| --- | --- |
| C1-C2 | 1.515 |
| C2-O3 | 1.428 |
| O3-C4 | 1.382 |
| C4-C5 | 1.481 |
| C5-C6 | 1.514 |
| C6-N7 | 1.444 |
| N7-C8 | 1.340 |
| C8=O9 | 1.231 |
| C8-C10 | 1.496 |
| C10-C11 | 1.483 |
| C11-N12 | 1.466 |
| C6-B13 | 1.579 |
| B13-O14 | 1.354 |
| B13-O15 | 1.362 |
| C6-C4 | 1.524 |
| N12-C10 | 1.467 |

| angle | value (degrees) |
| --- | --- |
| C1-C2-O3 | 112.7 |
| C2-O3-C4 | 112.9 |
| O3-C4-C5 | 117.4 |
| O3-C4-C6 | 119.5 |
| C5-C4-C6 | 60.5 |
| C4-C5-C6 | 61.2 |
| C5-C6-N7 | 114.7 |
| C5-C6-B13 | 119.2 |
| C5-C6-C4 | 58.3 |
| N7-C6-B13 | 118.2 |
| N7-C6-C4 | 114.4 |
| B13-C6-C4 | 118.1 |
| C6-N7-C8 | 123.7 |
| N7-C8-O9 | 124.6 |

CCO[C@@H]1C[C@]1(NC(=O)[C@H]1CN1)B(O)O:

| bond | length (Å) |
| --- | --- |
| C1-C2 | 1.508 |
| C2-O3 | 1.420 |
| O3-C4 | 1.385 |
| C4-C5 | 1.497 |
| C5-C6 | 1.512 |
| C6-N7 | 1.446 |
| N7-C8 | 1.346 |
| C8=O9 | 1.230 |
| C8-C10 | 1.491 |
| C10-C11 | 1.486 |
| C11-N12 | 1.459 |
| C6-B13 | 1.583 |
| B13-O14 | 1.362 |
| B13-O15 | 1.351 |
| C6-C4 | 1.504 |
| N12-C10 | 1.463 |

| angle | value (degrees) |
| --- | --- |
| C1-C2-O3 | 108.0 |
| C2-O3-C4 | 112.3 |
| O3-C4-C5 | 119.3 |
| O3-C4-C6 | 115.6 |
| C5-C4-C6 | 60.5 |
| C4-C5-C6 | 60.0 |
| C5-C6-N7 | 114.6 |
| C5-C6-B13 | 119.0 |
| C5-C6-C4 | 59.5 |
| N7-C6-B13 | 118.7 |
| N7-C6-C4 | 115.5 |
| B13-C6-C4 | 115.8 |
| C6-N7-C8 | 124.2 |
| N7-C8-O9 | 123.4 |

CCO[C@@H]1C[C@@H]1C(=O)Nc1cnc(N)nc1CSC:

| bond | length (Å) |
| --- | --- |
| C1-C2 | 1.508 |
| C2-O3 | 1.425 |
| O3-C4 | 1.394 |
| C4-C5 | 1.493 |
| C5-C6 | 1.524 |
| C6-C7 | 1.496 |
| C7=O8 | 1.219 |
| C7-N9 | 1.360 |
| N9-C10 | 1.411 |
| C10:C11 | 1.385 |
| C11:N12 | 1.331 |
| N12:C13 | 1.336 |
| C13-N14 | 1.366 |
| C13:N15 | 1.341 |
| N15:C16 | 1.331 |
| C16-C17 | 1.496 |
| C17-S18 | 1.812 |
| S18-C19 | 1.802 |
| C6-C4 | 1.500 |
| C16:C10 | 1.399 |

| angle | value (degrees) |
| --- | --- |
| C1-C2-O3 | 108.0 |
| C2-O3-C4 | 112.0 |
| O3-C4-C5 | 119.2 |
| O3-C4-C6 | 119.1 |
| C5-C4-C6 | 61.2 |
| C4-C5-C6 | 59.6 |
| C5-C6-C7 | 118.4 |
| C5-C6-C4 | 59.2 |
| C7-C6-C4 | 126.4 |
| C6-C7-O8 | 120.4 |
| C6-C7-N9 | 116.3 |
| O8-C7-N9 | 123.3 |
| C7-N9-C10 | 123.4 |
| N9-C10-C11 | 120.7 |